Distorted molecules: calculated forces (nN, ±0.014) and positions (pm); atoms in the order of the SMILES, hydrogens last

## O=[N+]([O-])c1ccc(CC[C@@H](F)Cl)cc1

Energy above the relaxed shape: 72 zJ

atom,Fx (nN),Fy (nN),Fz (nN),x (pm),y (pm),z (pm)
O1,1.380,-0.367,1.805,-260.0,-36.8,-376.5
N2,-3.568,1.380,-3.466,-163.4,-103.2,-332.2
O3,1.718,-1.734,-0.477,-109.0,-185.7,-401.2
C4,-3.238,4.594,2.862,-118.3,-82.0,-200.2
C5,2.964,-2.211,0.727,-186.6,15.7,-120.1
C6,-4.324,1.813,-4.745,-136.6,36.5,12.3
C7,2.814,-2.457,2.048,-30.9,-32.4,59.3
C8,2.198,-0.806,-1.848,16.4,-6.7,202.3
C9,-0.921,-0.181,-0.117,95.0,124.4,210.0
C10,-0.438,-0.259,2.262,212.5,134.3,115.5
F11,0.547,1.158,-0.256,266.1,257.0,130.2
Cl12,0.742,-0.782,0.298,335.9,15.6,154.9
C13,-0.558,1.225,0.996,32.7,-129.7,-21.8
C14,3.149,-3.061,0.810,-12.0,-149.0,-152.0
H15,-0.278,0.270,0.023,-270.6,67.8,-161.4
H16,0.434,-0.180,0.732,-190.8,112.9,66.5
H17,-0.726,0.061,0.731,-67.4,-4.3,268.6
H18,-0.799,0.462,0.012,85.0,-88.4,231.7
H19,-0.321,0.447,-0.543,28.7,206.9,187.2
H20,0.712,-0.191,0.394,126.3,143.7,311.6
H21,-0.730,0.027,-1.724,190.4,116.5,13.8
H22,-0.490,0.285,-0.656,115.6,-186.4,21.5
H23,-0.266,0.510,0.129,36.4,-224.9,-213.6

Bond to hydrogen, length, relaxed length, force on H away from its neighbour:
C5–H15 107.1 107.9 0.340
C6–H16 108.2 108.3 0.022
C8–H17 106.9 109.0 1.024
C8–H18 110.7 108.8 -0.833
C9–H19 108.3 109.2 0.652
C9–H20 108.0 108.9 0.543
C10–H21 105.6 108.7 1.809
C13–H22 109.4 108.2 -0.779
C14–H23 109.1 107.8 -0.546

## CC(C)C[C@@H](CC#N)C(=O)O

Energy above the relaxed shape: 50 zJ

atom,Fx (nN),Fy (nN),Fz (nN),x (pm),y (pm),z (pm)
C1,0.305,0.291,-0.630,-173.4,106.4,176.3
C2,0.875,1.821,0.656,-118.0,54.4,42.8
C3,-0.275,0.321,-0.528,-119.0,166.0,-61.4
C4,-3.727,-2.376,-2.749,24.8,1.8,67.1
C5,3.125,3.533,1.448,85.0,-64.6,-60.2
C6,-1.172,-1.799,-0.467,227.5,-114.0,-24.9
C7,2.775,3.811,1.497,314.4,-8.1,18.1
N8,-2.231,-2.859,-1.004,384.2,81.1,50.4
C9,-1.731,-1.522,-2.382,5.2,-176.7,-106.6
O10,0.076,-0.735,0.968,3.0,-286.7,-59.8
O11,0.564,1.336,0.565,-67.5,-146.4,-217.6
H12,0.306,-0.219,-0.109,-113.9,188.9,216.1
H13,0.070,-0.429,0.497,-177.3,27.7,249.8
H14,-0.674,0.046,-0.231,-273.1,146.0,165.0
H15,-0.250,-0.879,-0.175,-183.4,-23.8,7.9
H16,0.025,-0.244,-0.259,-219.2,209.3,-67.3
H17,-0.188,0.504,1.236,-90.5,131.1,-163.2
H18,0.188,-0.499,-0.338,-55.1,249.4,-29.0
H19,0.734,-0.815,0.535,12.9,-71.7,144.9
H20,1.962,2.145,0.803,84.5,80.0,100.6
H21,-0.832,-0.690,0.821,99.6,10.4,-140.9
H22,0.298,0.266,0.034,217.7,-191.7,51.5
H23,0.043,-0.135,-0.170,273.4,-161.2,-111.4
H24,-0.265,-0.874,-0.020,-122.6,-221.3,-239.0

Bond to hydrogen, length, relaxed length, force on H away from its neighbour:
C1–H12 109.2 109.2 -0.038
C1–H13 107.8 109.0 0.650
C1–H14 107.9 108.9 0.664
C2–H15 107.8 109.4 0.846
C3–H16 109.3 109.0 -0.106
C3–H17 111.3 109.0 -1.336
C3–H18 109.9 109.2 -0.369
C4–H19 107.7 109.4 0.862
C4–H20 103.9 109.3 3.000
C5–H21 111.1 108.9 -1.171
C6–H22 109.4 108.8 -0.192
C6–H23 108.7 109.0 0.212
O11–H24 95.4 96.7 0.844

## COCO/C=C/c1ccc(OC)cc1

Energy above the relaxed shape: 224 zJ

atom,Fx (nN),Fy (nN),Fz (nN),x (pm),y (pm),z (pm)
C1,0.082,-0.007,0.056,459.3,-54.2,-152.0
O2,-0.125,-0.033,0.163,344.2,-133.2,-176.1
C3,1.826,-1.112,-0.699,319.0,-223.9,-73.9
O4,2.057,-1.768,-3.226,290.2,-163.5,50.1
C5,1.831,2.594,19.263,173.8,-105.4,40.9
C6,-5.644,1.424,-9.650,83.3,-71.3,-36.3
C7,0.039,0.082,0.543,-45.2,-5.0,-10.9
C8,0.154,-0.060,-0.065,-101.4,76.5,-110.0
C9,-0.030,0.012,0.062,-220.2,144.0,-89.4
C10,-0.007,-0.003,-0.022,-287.2,131.7,32.5
O11,0.040,-0.026,-0.028,-403.0,202.4,44.0
C12,-0.036,-0.002,0.038,-473.6,189.6,165.7
C13,-0.034,0.010,-0.053,-234.6,49.7,131.8
C14,0.113,-0.061,-0.058,-115.1,-18.2,109.0
H15,0.008,0.023,-0.025,472.6,9.0,-239.1
H16,0.012,0.002,-0.027,446.5,7.9,-63.3
H17,-0.040,0.009,-0.001,547.6,-117.5,-139.0
H18,0.016,-0.108,-0.160,406.9,-285.7,-54.0
H19,0.007,0.020,0.049,234.4,-284.4,-106.4
H20,0.493,-1.259,-5.250,152.2,-72.2,164.4
H21,-0.873,0.272,-0.964,109.3,-91.1,-139.4
H22,-0.003,-0.014,0.026,-50.0,87.5,-204.7
H23,0.018,-0.019,0.009,-263.0,207.2,-165.9
H24,0.004,0.003,-0.009,-413.6,223.9,250.2
H25,0.016,-0.014,0.002,-561.5,252.5,156.1
H26,0.001,0.017,-0.005,-504.4,86.3,182.9
H27,-0.003,-0.013,0.017,-285.5,36.5,226.0
H28,0.077,0.031,0.014,-77.5,-84.2,186.0

Bond to hydrogen, length, relaxed length, force on H away from its neighbour:
C1–H15 108.4 108.4 0.034
C1–H16 109.0 109.0 -0.022
C1–H17 109.4 109.4 -0.038
C3–H18 109.3 109.3 0.045
C3–H19 109.0 109.0 -0.031
C5–H20 129.7 108.1 -5.404
C6–H21 108.2 108.2 0.659
C8–H22 108.3 108.3 -0.026
C9–H23 108.1 108.1 -0.025
C12–H24 109.2 109.2 -0.004
C12–H25 108.5 108.5 -0.021
C12–H26 109.2 109.2 -0.017
C13–H27 107.9 107.9 0.018
C14–H28 108.2 108.2 0.018